Bond dissociation enthalpy by substituent, calculated (gas phase, 298.15 K, from a machine-learned potential, ±2 kJ/mol):

substituent,molecule,product,bond dissociation enthalpy (kJ/mol)
ethyl,CCc1cccnc1C1CC1,CCc1[c]ccnc1C1CC1 + [H],467
methyl,Cc1cccnc1C1CC1,Cc1[c]ccnc1C1CC1 + [H],467
methylthio,CSc1cccnc1C1CC1,CSc1[c]ccnc1C1CC1 + [H],471
carboxy,O=C(O)c1cccnc1C1CC1,O=C(O)c1[c]ccnc1C1CC1 + [H],471
methylsulfonyl,CS(=O)(=O)c1cccnc1C1CC1,CS(=O)(=O)c1[c]ccnc1C1CC1 + [H],479

substituent,molecule,product,bond dissociation enthalpy (kJ/mol)
formyl,O=Cc1cccc(NC(=O)CC(=O)O)c1,O=Cc1cc[c]c(NC(=O)CC(=O)O)c1 + [H],474
methoxycarbonyl,COC(=O)c1cccc(NC(=O)CC(=O)O)c1,COC(=O)c1cc[c]c(NC(=O)CC(=O)O)c1 + [H],474
carboxy,O=C(O)CC(=O)Nc1cccc(C(=O)O)c1,O=C(O)CC(=O)Nc1[c]ccc(C(=O)O)c1 + [H],475
acetyl,CC(=O)c1cccc(NC(=O)CC(=O)O)c1,CC(=O)c1cc[c]c(NC(=O)CC(=O)O)c1 + [H],475
nitro,O=C(O)CC(=O)Nc1cccc([N+](=O)[O-])c1,O=C(O)CC(=O)Nc1[c]ccc([N+](=O)[O-])c1 + [H],476

substituent,molecule,product,bond dissociation enthalpy (kJ/mol)
phenyl,NC(CO)Cc1ccccc1,N[CH]CO + [CH2]c1ccccc1,306
formyl,NC(CO)CC=O,N[CH]CO + [CH2]C=O,326
tert-butyl,CC(C)(C)CC(N)CO,[CH2]C(C)(C)C + N[CH]CO,345
benzyl,NC(CO)CCc1ccccc1,N[CH]CO + [CH2]Cc1ccccc1,353
H,CC(N)CO,[CH3] + N[CH]CO,355